Proton affinities (calculated, isolated molecules, 298.15 K, ±0.03 eV)

c1cnnc(Cc2c[nH]c3c2CCC(CCCC2CCCC2)N3)c1

| ion formed | atom | proton affinity (eV) |
| --- | --- | --- |
| c1cn[nH+]c(Cc2c[nH]c3c2CCC(CCCC2CCCC2)N3)c1 | N | 10.310 |
| c1c[nH+]nc(Cc2c[nH]c3c2CCC(CCCC2CCCC2)N3)c1 | N | 9.986 |
| c1cnnc(Cc2c[nH]c3c2CCC(CCCC2CCCC2)[NH2+]3)c1 | N | 9.861 |

c1cnnc(OCC2CCCCC2)c1

| ion formed | atom | proton affinity (eV) |
| --- | --- | --- |
| c1c[nH+]nc(OCC2CCCCC2)c1 | N | 9.773 |
| c1cn[nH+]c(OCC2CCCCC2)c1 | N | 9.760 |
| c1cnnc([OH+]CC2CCCCC2)c1 | O | 8.111 |

c1cnnc(OCc2ccc3cncnc3c2)c1

| ion formed | atom | proton affinity (eV) |
| --- | --- | --- |
| c1cnnc(OCc2ccc3cnc[nH+]c3c2)c1 | N | 9.763 |
| c1cnnc(OCc2ccc3c[nH+]cnc3c2)c1 | N | 9.733 |
| c1c[nH+]nc(OCc2ccc3cncnc3c2)c1 | N | 9.662 |
| c1cn[nH+]c(OCc2ccc3cncnc3c2)c1 | N | 9.651 |
| c1cnnc([OH+]Cc2ccc3cncnc3c2)c1 | O | 7.968 |

c1cnnnc1

| ion formed | atom | proton affinity (eV) |
| --- | --- | --- |
| c1cn[nH+]nc1 | N | 9.075 |
| c1cnn[nH+]c1 | N | 8.903 |